## Conformers of CC(=O)O/C=C(/O)Cc1cccs1, calculated (isolated molecules, atoms numbered as in the SMILES, hydrogens last, from a machine-learned potential, ±0.1 kcal/mol)

| conformer | shape | energy above the lowest (kcal/mol) |
| --- | --- | --- |
| 1 | C1-C2-O4-C5 179°; C2-O4-C5-C6 -176°; C5-C6-O7-H18 -152°; C5-C6-C8-C9 131°; C6-C8-C9-C10 101° | 0.00 |
| 2 | C1-C2-O4-C5 -180°; C2-O4-C5-C6 174°; C5-C6-O7-H18 5°; C5-C6-C8-C9 -96°; C6-C8-C9-C10 -99° | 0.63 |
| 3 | C1-C2-O4-C5 179°; C2-O4-C5-C6 179°; C5-C6-O7-H18 -6°; C5-C6-C8-C9 97°; C6-C8-C9-C10 92° | 0.68 |
| 4 | C1-C2-O4-C5 180°; C2-O4-C5-C6 -177°; C5-C6-O7-H18 7°; C5-C6-C8-C9 -104°; C6-C8-C9-C10 118° | 0.94 |